## Reaction enthalpies from bond strengths, computed (isolated molecules, 298.15 K, bond dissociation enthalpies in kJ/mol, ±2 kJ/mol)

COc1ccc([SiH2]C)cc1 + N → COc1ccc(N)cc1 + C[SiH3]: ΔH 53.0 kJ/mol
  broken: C-Si in COc1ccc([SiH2]C)cc1 424.0, N-H in N 448.6
  formed: C-N in COc1ccc(N)cc1 431.7, Si-H in C[SiH3] 387.9

COC(=O)c1cccc(S(=O)(=O)NCC2CC2)c1 + [H][H] → C1CC1 + CNS(=O)(=O)c1cccc(C(=O)OC)c1: ΔH -22.0 kJ/mol
  broken: C-C in COC(=O)c1cccc(S(=O)(=O)NCC2CC2)c1 398.4, H-H in [H][H] 435.4
  formed: C-H in C1CC1 454.7, C-H in CNS(=O)(=O)c1cccc(C(=O)OC)c1 401.1